## Proton affinities of C=CCc1ccnnc1, computed (gas phase, 298.15 K, from a machine-learned potential, ±2 kJ/mol)

ion formed: atom, proton affinity (kJ/mol)
C=CCc1cc[nH+]nc1: N, 938
C=CCc1ccn[nH+]c1: N, 935